**Bond lengths and angles, computed (gas phase, atoms numbered as in the SMILES, hydrogens last)**

C/C(=N/O)[C@H]1NC[C@@]1(P(C)C)S(N)(=O)=O

bond,length (Å)
C1-C2,1.492
C2=N3,1.280
N3-O4,1.408
C2-C5,1.506
C5-N6,1.486
N6-C7,1.486
C7-C8,1.545
C8-P9,1.870
P9-C10,1.832
P9-C11,1.830
C8-S12,1.780
S12-N13,1.646
S12=O14,1.428
S12=O15,1.432
C8-C5,1.576

angle,value (degrees)
C1-C2-N3,117.2
C1-C2-C5,120.4
N3-C2-C5,122.3
C2-N3-O4,110.8
C2-C5-N6,112.7
C2-C5-C8,119.5
N6-C5-C8,89.7
C5-N6-C7,91.3
N6-C7-C8,90.9
C7-C8-P9,108.4
C7-C8-S12,113.4
C7-C8-C5,85.8
P9-C8-S12,115.2
P9-C8-C5,106.6

C/C(=N\O)[C@H]1NC[C@]1(P(C)C)S(N)(=O)=O

bond,length (Å)
C1-C2,1.494
C2=N3,1.277
N3-O4,1.401
C2-C5,1.500
C5-N6,1.475
N6-C7,1.479
C7-C8,1.547
C8-P9,1.868
P9-C10,1.834
P9-C11,1.835
C8-S12,1.789
S12-N13,1.636
S12=O14,1.428
S12=O15,1.429
C8-C5,1.571

angle,value (degrees)
C1-C2-N3,124.7
C1-C2-C5,118.9
N3-C2-C5,116.3
C2-N3-O4,111.0
C2-C5-N6,116.3
C2-C5-C8,115.1
N6-C5-C8,89.5
C5-N6-C7,91.0
N6-C7-C8,90.3
C7-C8-P9,112.7
C7-C8-S12,113.0
C7-C8-C5,85.0
P9-C8-S12,115.1
P9-C8-C5,118.6

C/C(=N\O)[C@H]1NC[C@@]1(P(C)C)S(N)(=O)=O

bond,length (Å)
C1-C2,1.494
C2=N3,1.276
N3-O4,1.401
C2-C5,1.502
C5-N6,1.472
N6-C7,1.479
C7-C8,1.544
C8-P9,1.872
P9-C10,1.834
P9-C11,1.833
C8-S12,1.778
S12-N13,1.642
S12=O14,1.429
S12=O15,1.432
C8-C5,1.572

angle,value (degrees)
C1-C2-N3,124.4
C1-C2-C5,119.8
N3-C2-C5,115.7
C2-N3-O4,111.1
C2-C5-N6,116.1
C2-C5-C8,118.7
N6-C5-C8,88.9
C5-N6-C7,91.8
N6-C7-C8,89.7
C7-C8-P9,113.9
C7-C8-S12,112.8
C7-C8-C5,85.7
P9-C8-S12,107.9
P9-C8-C5,117.1

C/C(=N/O)[C@H]1O[C@H](C=O)[C@@H]([N+](=O)[O-])O1

bond,length (Å)
C1-C2,1.491
C2=N3,1.278
N3-O4,1.402
C2-C5,1.503
C5-O6,1.408
O6-C7,1.414
C7-C8,1.524
C8=O9,1.202
C7-C10,1.521
C10-N11,1.529
N11=O12,1.221
N11-O13,1.212
C10-O14,1.373
O14-C5,1.440

angle,value (degrees)
C1-C2-N3,118.1
C1-C2-C5,119.5
N3-C2-C5,122.4
C2-N3-O4,112.6
C2-C5-O6,110.1
C2-C5-O14,110.5
O6-C5-O14,105.8
C5-O6-C7,104.7
O6-C7-C8,111.3
O6-C7-C10,102.2
C8-C7-C10,111.8
C7-C8-O9,123.2
C7-C10-N11,108.4
C7-C10-O14,105.0

C/C(=N/O)[C@@H]1O[C@H](C=O)[C@H]([N+](=O)[O-])O1

bond,length (Å)
C1-C2,1.491
C2=N3,1.278
N3-O4,1.402
C2-C5,1.504
C5-O6,1.402
O6-C7,1.414
C7-C8,1.517
C8=O9,1.201
C7-C10,1.532
C10-N11,1.533
N11=O12,1.212
N11-O13,1.222
C10-O14,1.368
O14-C5,1.445

angle,value (degrees)
C1-C2-N3,118.2
C1-C2-C5,120.4
N3-C2-C5,121.4
C2-N3-O4,111.9
C2-C5-O6,110.5
C2-C5-O14,111.1
O6-C5-O14,105.6
C5-O6-C7,105.1
O6-C7-C8,109.0
O6-C7-C10,100.6
C8-C7-C10,117.2
C7-C8-O9,121.9
C7-C10-N11,109.0
C7-C10-O14,104.5

C/C(=N\O)[C@H]1O[C@H](C=O)[C@H]([N+](=O)[O-])O1

bond,length (Å)
C1-C2,1.491
C2=N3,1.278
N3-O4,1.392
C2-C5,1.493
C5-O6,1.413
O6-C7,1.411
C7-C8,1.521
C8=O9,1.203
C7-C10,1.539
C10-N11,1.522
N11=O12,1.214
N11-O13,1.224
C10-O14,1.378
O14-C5,1.429

angle,value (degrees)
C1-C2-N3,125.6
C1-C2-C5,120.7
N3-C2-C5,113.6
C2-N3-O4,110.9
C2-C5-O6,110.2
C2-C5-O14,108.9
O6-C5-O14,104.9
C5-O6-C7,109.1
O6-C7-C8,112.1
O6-C7-C10,104.4
C8-C7-C10,114.6
C7-C8-O9,120.9
C7-C10-N11,110.8
C7-C10-O14,104.6